# Computed reaction energies (isolated molecules, 298.15 K, machine-learned potential, ±0.9 kcal/mol)

{"reaction": "CS(=O)(=O)COC(=O)c1cccc(C2CC2)c1 + chlorine, ClCl → CS(=O)(=O)C(Cl)OC(=O)c1cccc(C2CC2)c1 + hydrogen chloride, Cl", "reaction_enthalpy_kcal_per_mol": -24.5}
{"reaction": "CS(=O)(=O)COC(=O)c1cccc(C2CC2)c1 + hydrogen, [H][H] → CC(C)c1cccc(C(=O)OCS(C)(=O)=O)c1", "reaction_enthalpy_kcal_per_mol": -36.6}
{"reaction": "CS(=O)(=O)COC(=O)c1cccc(C2CC2)c1 + nitric acid, O[N+](=O)[O-] → CS(=O)(=O)COC(=O)c1ccc([N+](=O)[O-])c(C2CC2)c1 + water, O", "reaction_enthalpy_kcal_per_mol": -25.9}
{"reaction": "CS(=O)(=O)COC(=O)c1cccc(C2CC2)c1 + methane, C → CS(=O)(=O)COC=O + Cc1cccc(C2CC2)c1", "reaction_enthalpy_kcal_per_mol": 11.8}
{"reaction": "CS(=O)(=O)COC(=O)c1cccc(C2CC2)c1 + nitric acid, O[N+](=O)[O-] → CS(=O)(=O)COC(=O)c1cc(C2CC2)cc([N+](=O)[O-])c1 + water, O", "reaction_enthalpy_kcal_per_mol": -29.2}
{"reaction": "CS(=O)(=O)COC(=O)c1cccc(C2CC2)c1 + hydrogen, [H][H] → CCCc1cccc(C(=O)OCS(C)(=O)=O)c1", "reaction_enthalpy_kcal_per_mol": -35.7}
{"reaction": "CS(=O)(=O)COC(=O)c1cccc(C2CC2)c1 + chlorine, ClCl → CS(=O)(=O)COC(=O)c1cc(C2CC2)ccc1Cl + hydrogen chloride, Cl", "reaction_enthalpy_kcal_per_mol": -23.8}
{"reaction": "CS(=O)(=O)COC(=O)c1cccc(C2CC2)c1 + water, O → CS(=O)(=O)CO + O=C(O)c1cccc(C2CC2)c1", "reaction_enthalpy_kcal_per_mol": -0.1}